# Conformers, calculated (isolated molecules, atoms numbered as in the SMILES, hydrogens last, from a machine-learned potential, ±0.4 kJ/mol)

## C=C(/C=C/S)c1ccc(F)cc1

conformer,shape,energy above the lowest (kJ/mol)
1,C1-C2-C3-C4 180°; C3-C4-S5-H17 0°; C1-C2-C6-C7 -90°,0.0
2,C1-C2-C3-C4 -180°; C3-C4-S5-H17 178°; C1-C2-C6-C7 90°,0.8
3,C1-C2-C3-C4 39°; C3-C4-S5-H17 5°; C1-C2-C6-C7 33°,3.6
4,C1-C2-C3-C4 -38°; C3-C4-S5-H17 155°; C1-C2-C6-C7 147°,3.6

## C=C(/C=C/S)c1ccc(N)cc1

conformer,shape,energy above the lowest (kJ/mol)
1,C1-C2-C3-C4 180°; C3-C4-S5-H17 0°; C1-C2-C6-C7 91°; C8-C9-N10-H20 156°,0.0
2,C1-C2-C3-C4 180°; C3-C4-S5-H17 -180°; C1-C2-C6-C7 -90°; C8-C9-N10-H20 27°,0.8
3,C1-C2-C3-C4 40°; C3-C4-S5-H17 5°; C1-C2-C6-C7 31°; C8-C9-N10-H20 -28°,2.6
4,C1-C2-C3-C4 39°; C3-C4-S5-H17 -152°; C1-C2-C6-C7 -149°; C8-C9-N10-H20 -28°,2.6

## C=C(/C=C\S)c1ccc(N)cc1

conformer,shape,energy above the lowest (kJ/mol)
1,C1-C2-C3-C4 -148°; C3-C4-S5-H17 0°; C1-C2-C6-C7 -135°; C8-C9-N10-H20 26°,0.0
2,C1-C2-C3-C4 52°; C3-C4-S5-H17 2°; C1-C2-C6-C7 30°; C8-C9-N10-H20 -28°,0.0
3,C1-C2-C3-C4 40°; C3-C4-S5-H17 164°; C1-C2-C6-C7 32°; C8-C9-N10-H20 -28°,0.1
4,C1-C2-C3-C4 154°; C3-C4-S5-H17 -169°; C1-C2-C6-C7 -49°; C8-C9-N10-H20 -26°,1.5
5,C1-C2-C3-C4 -179°; C3-C4-S5-H17 180°; C1-C2-C6-C7 89°; C8-C9-N10-H20 27°,4.4

## C=C(/C=C\S)c1ccco1

conformer,shape,energy above the lowest (kJ/mol)
1,C1-C2-C3-C4 52°; C3-C4-S5-H15 2°; C1-C2-C6-C7 -174°,0.0
2,C1-C2-C3-C4 40°; C3-C4-S5-H15 164°; C1-C2-C6-C7 -172°,0.1
3,C1-C2-C3-C4 34°; C3-C4-S5-H15 164°; C1-C2-C6-C7 18°,6.0
4,C1-C2-C3-C4 148°; C3-C4-S5-H15 -4°; C1-C2-C6-C7 -43°,6.8
5,C1-C2-C3-C4 -45°; C3-C4-S5-H15 -5°; C1-C2-C6-C7 -19°,7.7

## C=C(/C=C/SC)B(O)O

conformer,shape,energy above the lowest (kJ/mol)
1,C1-C2-C3-C4 -179°; C3-C4-S5-C6 162°; C1-C2-B7-O8 28°; C2-B7-O8-H17 5°; C2-B7-O9-H18 179°,0.0
2,C1-C2-C3-C4 -165°; C3-C4-S5-C6 -155°; C1-C2-B7-O8 30°; C2-B7-O8-H17 -175°; C2-B7-O9-H18 2°,0.6
3,C1-C2-C3-C4 -171°; C3-C4-S5-C6 -157°; C1-C2-B7-O8 42°; C2-B7-O8-H17 5°; C2-B7-O9-H18 2°,6.5

## C=C(/C=C\SC)B(O)O

conformer,shape,energy above the lowest (kJ/mol)
1,C1-C2-C3-C4 -29°; C3-C4-S5-C6 -161°; C1-C2-B7-O8 -158°; C2-B7-O8-H17 180°; C2-B7-O9-H18 5°,0.0
2,C1-C2-C3-C4 -140°; C3-C4-S5-C6 -140°; C1-C2-B7-O8 29°; C2-B7-O8-H17 -175°; C2-B7-O9-H18 -7°,0.1
3,C1-C2-C3-C4 -38°; C3-C4-S5-C6 -160°; C1-C2-B7-O8 167°; C2-B7-O8-H17 -4°; C2-B7-O9-H18 177°,0.4